Electron affinities of radicals (computed, gas phase, 298.15 K, ±2 kJ/mol):

{"radical": "CC(C)C1C=C[C](C(N)=O)C=C1", "anion": "CC(C)C1C=C[C-](C(N)=O)C=C1", "electron_affinity_kj_per_mol": 157}
{"radical": "[CH2]C(=O)OC1C=CCC=C1", "anion": "[CH2-]C(=O)OC1C=CCC=C1", "electron_affinity_kj_per_mol": 176}
{"radical": "CC(C)C1C=CC(C([NH])=O)C=C1", "anion": "CC(C)C1C=CC(C([NH-])=O)C=C1", "electron_affinity_kj_per_mol": 292}